Enthalpies of homolysis, computed (isolated molecules, 298.15 K, from a machine-learned potential, ±0.5 kcal/mol):

**CC(C)CNS(=O)(=O)CF**

bond,radicals formed,enthalpy of homolysis (kcal/mol)
C-S,CC(C)CN[S](=O)=O + [CH2]F,69.9
N-S,CC(C)C[NH] + O=[S](=O)CF,76.5
C-C,C[CH]C (isopropyl radical) + [CH2]NS(=O)(=O)CF,84.2
C-C,[CH3] (methyl radical) + C[CH]CNS(=O)(=O)CF,89.3
C-N,[CH2]C(C)C + [NH]S(=O)(=O)CF,92.8
C-H,CC(C)[CH]NS(=O)(=O)CF + [H] (hydrogen atom),95.1
C-H,C[C](C)CNS(=O)(=O)CF + [H] (hydrogen atom),97.4
C-H,CC(C)CNS(=O)(=O)[CH]F + [H] (hydrogen atom),100.5
N-H,CC(C)C[N]S(=O)(=O)CF + [H] (hydrogen atom),101.4
C-H,[CH2]C(C)CNS(=O)(=O)CF + [H] (hydrogen atom),101.7
C-F,[CH2]S(=O)(=O)NCC(C)C + [F] (fluorine atom),108.9

**C=C(c1ccc(N)cc1)C1CO1**

bond,radicals formed,enthalpy of homolysis (kcal/mol)
N-H,C=C(c1ccc([NH])cc1)C1CO1 + [H] (hydrogen atom),89.8
C-H,C=C([C]1CO1)c1ccc(N)cc1 + [H] (hydrogen atom),94.7
C-C,C=[C]c1ccc(N)cc1 + [CH]1CO1,99.8
C-H,C=C(c1ccc(N)cc1)C1[CH]O1 + [H] (hydrogen atom),103.9
C-N,C=C(c1cc[c]cc1)C1CO1 + [NH2] (amino radical),104.6
C-H,C=C(c1[c]cc(N)cc1)C1CO1 + [H] (hydrogen atom),112.4
C-H,[CH]=C(c1ccc(N)cc1)C1CO1 + [H] (hydrogen atom),112.6
C-H,C=C(c1c[c]c(N)cc1)C1CO1 + [H] (hydrogen atom),113.1
C-C,C=[C]C1CO1 + Nc1cc[c]cc1,115.6

**CC(=O)NCC(N)O**

bond,radicals formed,enthalpy of homolysis (kcal/mol)
C-C,[CH2]NC(C)=O + N[CH]O,83.7
C-N,CC(=O)NC[CH]O + [NH2] (amino radical),87.2
C-C,[CH3] (methyl radical) + NC(O)CN[C]=O,89.8
C-H,CC(=O)NC[C](N)O + [H] (hydrogen atom),92.8
C-O,CC(=O)NC[CH]N + [OH] (hydroxyl radical),95.0
C-H,CC(=O)N[CH]C(N)O + [H] (hydrogen atom),95.6
C-N,C[C]=O (acetyl radical) + [NH]CC(N)O,97.1
C-H,[CH2]C(=O)NCC(N)O + [H] (hydrogen atom),98.5
C-N,CC([NH])=O + [CH2]C(N)O,99.6
N-H,CC(=O)NCC([NH])O + [H] (hydrogen atom),102.1
N-H,CC(=O)[N]CC(N)O + [H] (hydrogen atom),108.3
O-H,CC(=O)NCC(N)[O] + [H] (hydrogen atom),109.0